## Electron affinities of radicals, calculated (gas phase, 298.15 K, from a machine-learned potential, ±0.5 kcal/mol)

radical: anion; electron affinity (kcal/mol)
COC(=O)C1=CC(Br)=N[N]1: COC(=O)c1cc(Br)n[n-]1; 86.8
[C]#Cc1cc2ccccc2[nH]1: [C-]#Cc1cc2ccccc2[nH]1; 72.4
C#CC1=Cc2ccccc2[N]1: C#Cc1cc2ccccc2[n-]1; 63.2
C=CCOC=C[CH]C(=O)O: C=CCOC=C[CH-]C(=O)O; 36.1
C=CCOC=CCC([O])=O: C=CCOC=CCC(=O)[O-]; 79.4